Reaction enthalpies from bond strengths (calculated, isolated molecules, 298.15 K, bond dissociation enthalpies in kcal/mol, ±0.5 kcal/mol)

CC(Br)=CCN + ClCl → NCC=C(Br)CCl + Cl: ΔH -25.8 kcal/mol
  broken: C-H in CC(Br)=CCN 88.8, Cl-Cl in ClCl 57.8
  formed: C-Cl in NCC=C(Br)CCl 69.4, H-Cl in Cl 103.0

CC(C)=CCO + ClCl → CC(C)=CC(O)Cl + Cl: ΔH -34.0 kcal/mol
  broken: C-H in CC(C)=CCO 81.4, Cl-Cl in ClCl 57.8
  formed: C-Cl in CC(C)=CC(O)Cl 70.2, H-Cl in Cl 103.0

CC(N)=CC(C)(C)C + F → CF + CC(C)(C)C=CN: ΔH 16.3 kcal/mol
  broken: C-C in CC(N)=CC(C)(C)C 96.1, F-H in F 136.3
  formed: C-F in CF 110.3, C-H in CC(C)(C)C=CN 105.8

CC(O)=CC(C)C + S → CS + CC(C)C=CO: ΔH 9.7 kcal/mol
  broken: C-C in CC(O)=CC(C)C 102.4, S-H in S 90.9
  formed: C-S in CS 74.4, C-H in CC(C)C=CO 109.2

CC(O)=CC1CC1 + O → CC(O)=C(O)C1CC1 + [H][H]: ΔH 17.6 kcal/mol
  broken: C-H in CC(O)=CC1CC1 110.0, O-H in O 118.6
  formed: C-O in CC(O)=C(O)C1CC1 106.9, H-H in [H][H] 104.1